Conformers of CC(C)[C@@H]1C[C@@H](P(C)C)[C@](F)(Cc2nc[nH]n2)C[C@@H]1OC(F)(F)F, computed (isolated molecules, atoms numbered as in the SMILES, hydrogens last, ±0.4 kJ/mol)

conformer  shape                                                                                                                                                                                                     ΔE (kJ/mol)
1          C1-C2-C4-C5 -168°; C5-C6-P7-C8 35°; C6-C10-C12-C13 -174°; C10-C12-C13-N14 87°; C18-C19-O20-C21 111°; C2 on C4 axial; P7 on C6 equatorial; F11 on C10 axial; C12 on C10 equatorial; O20 on C19 equatorial  0.0
2          C1-C2-C4-C5 -165°; C5-C6-P7-C8 37°; C6-C10-C12-C13 -177°; C10-C12-C13-N14 86°; C18-C19-O20-C21 111°; C2 on C4 axial; P7 on C6 equatorial; F11 on C10 axial; C12 on C10 equatorial; O20 on C19 equatorial  0.0
3          C1-C2-C4-C5 -177°; C5-C6-P7-C8 -52°; C6-C10-C12-C13 -61°; C10-C12-C13-N14 172°; C18-C19-O20-C21 96°                                                                                                       3.2
4          C1-C2-C4-C5 179°; C5-C6-P7-C8 -62°; C6-C10-C12-C13 169°; C10-C12-C13-N14 73°; C18-C19-O20-C21 79°                                                                                                         8.8
5          C1-C2-C4-C5 -176°; C5-C6-P7-C8 -52°; C6-C10-C12-C13 -171°; C10-C12-C13-N14 -80°; C18-C19-O20-C21 100°                                                                                                     9.2